## Computed vibrations (gas phase, harmonic)

### C[C@@H]1C[C@@H](Cl)C[C@H]2[C@@H]1N[C@H](S(N)(=O)=O)C[C@H]2S(C)(=O)=O, C11H21ClN2O4S2

Vibrational wavenumbers, cm⁻¹: 46, 47, 49, 69, 81, 95, 138, 145, 159, 193, 194, 197, 215, 223, 238, 247, 268, 282, 306, 327, 346, 353, 373, 392, 420, 435, 460, 473, 488, 514, 548, 564, 578, 625, 632, 648, 672, 698, 730, 770, 803, 821, 855, 876, 892, 901, 917, 942, 956, 968, 980, 995, 1003, 1028, 1031, 1074, 1081, 1106, 1112, 1129, 1167, 1173, 1182, 1187, 1199, 1206, 1228, 1243, 1269, 1290, 1300, 1307, 1317, 1333, 1339, 1350, 1357, 1364, 1367, 1376, 1386, 1386, 1394, 1408, 1413, 1425, 1433, 1461, 1463, 1468, 1481, 1492, 1499, 1503, 1530, 1591, 2969, 3028, 3033, 3046, 3052, 3061, 3063, 3070, 3072, 3079, 3091, 3100, 3108, 3114, 3116, 3119, 3167, 3176, 3529, 3540, 3641
Zero-point energy: 212.7 kcal/mol
Entropy at 298.15 K (vibrations below 60 cm^-1 counted as 60): 614.3 J/(mol K)
Rotational constants (GHz): 0.323, 0.244, 0.156

### C#Cc1cc(N(B(O)O)c2nnc[nH]2)c(C#N)cc1N, C11H9BN6O2

Vibrational wavenumbers, cm⁻¹: 21, 48, 55, 68, 74, 109, 111, 148, 167, 172, 177, 259, 311, 338, 356, 362, 373, 377, 380, 399, 426, 480, 493, 501, 506, 512, 525, 560, 610, 625, 647, 663, 670, 679, 696, 707, 728, 750, 769, 799, 818, 884, 893, 927, 960, 979, 1026, 1058, 1075, 1100, 1103, 1135, 1188, 1202, 1254, 1268, 1279, 1326, 1358, 1380, 1409, 1454, 1473, 1501, 1544, 1555, 1598, 1619, 1650, 1671, 2160, 2284, 3196, 3200, 3283, 3456, 3535, 3574, 3665, 3692, 3881
Zero-point energy: 129.0 kcal/mol
Entropy at 298.15 K (vibrations below 60 cm^-1 counted as 60): 568.4 J/(mol K)
Rotational constants (GHz): 0.502, 0.256, 0.217

### N#Cc1ccnc(C=O)c1, C7H4N2O

Vibrational wavenumbers, cm⁻¹: 109, 123, 133, 225, 229, 380, 446, 451, 467, 552, 603, 671, 741, 748, 867, 934, 949, 996, 1008, 1025, 1124, 1160, 1260, 1279, 1304, 1389, 1438, 1508, 1595, 1644, 1766, 2288, 2992, 3192, 3219, 3220
Zero-point energy: 60.1 kcal/mol
Entropy at 298.15 K (vibrations below 60 cm^-1 counted as 60): 374.1 J/(mol K)
Rotational constants (GHz): 2.423, 0.984, 0.700

### CN[C@@]1(C(F)F)SC[C@@H]([C@@H](CN)CO)CN1[C@H](O)S(C)(=O)=O, C11H23F2N3O4S2

Vibrational wavenumbers, cm⁻¹: 23, 47, 52, 69, 79, 94, 102, 118, 126, 139, 149, 157, 162, 184, 199, 203, 211, 216, 225, 229, 257, 276, 277, 287, 302, 320, 337, 357, 364, 405, 421, 430, 442, 453, 477, 490, 511, 518, 532, 553, 584, 623, 650, 675, 751, 762, 778, 790, 822, 847, 871, 914, 931, 936, 973, 985, 989, 1000, 1047, 1067, 1072, 1087, 1091, 1099, 1123, 1128, 1142, 1145, 1154, 1163, 1173, 1187, 1194, 1218, 1231, 1242, 1266, 1273, 1297, 1307, 1321, 1325, 1353, 1356, 1360, 1366, 1386, 1396, 1404, 1414, 1418, 1424, 1430, 1435, 1455, 1456, 1461, 1466, 1471, 1480, 1500, 1510, 1519, 1521, 1535, 1659, 2987, 2998, 2999, 3018, 3050, 3053, 3055, 3059, 3066, 3091, 3096, 3105, 3117, 3118, 3136, 3152, 3160, 3180, 3503, 3562, 3591, 3747, 3806
Zero-point energy: 232.2 kcal/mol
Entropy at 298.15 K (vibrations below 60 cm^-1 counted as 60): 685.0 J/(mol K)
Rotational constants (GHz): 0.294, 0.218, 0.161

### CS[C@@H]1SC[C@@H]([N+](=O)[O-])[C@@H](C(=O)Nc2cnnc3[nH]nnc23)[C@@H]1C, C12H15N7O3S2

Vibrational wavenumbers, cm⁻¹: 12, 26, 38, 50, 63, 76, 79, 102, 115, 142, 147, 168, 186, 206, 208, 217, 230, 233, 261, 268, 283, 293, 298, 352, 364, 384, 486, 492, 504, 529, 564, 585, 592, 604, 638, 648, 664, 705, 705, 729, 732, 741, 755, 788, 806, 817, 835, 889, 895, 913, 930, 931, 949, 983, 985, 1000, 1000, 1022, 1058, 1064, 1094, 1120, 1125, 1142, 1170, 1182, 1195, 1206, 1219, 1263, 1274, 1278, 1296, 1297, 1330, 1340, 1350, 1359, 1372, 1378, 1386, 1400, 1419, 1426, 1438, 1474, 1475, 1492, 1498, 1508, 1513, 1546, 1607, 1633, 1667, 1762, 3020, 3044, 3049, 3064, 3067, 3088, 3096, 3120, 3130, 3142, 3153, 3161, 3267, 3600, 3666
Zero-point energy: 183.3 kcal/mol
Entropy at 298.15 K (vibrations below 60 cm^-1 counted as 60): 658.6 J/(mol K)
Rotational constants (GHz): 0.321, 0.119, 0.104

### CS[C@@H]1SC[C@@H]([N+](=O)[O-])[C@H](C(=O)Nc2cnnc3[nH]nnc23)[C@@H]1C, C12H15N7O3S2

Vibrational wavenumbers, cm⁻¹: 12, 15, 27, 42, 50, 60, 80, 99, 124, 134, 155, 172, 179, 189, 197, 208, 227, 230, 255, 271, 284, 296, 302, 324, 334, 400, 489, 496, 517, 528, 564, 588, 592, 602, 636, 655, 676, 697, 705, 709, 734, 735, 748, 806, 807, 826, 838, 872, 892, 898, 932, 936, 973, 974, 988, 996, 1003, 1033, 1064, 1067, 1096, 1120, 1129, 1133, 1163, 1168, 1186, 1198, 1233, 1266, 1272, 1277, 1285, 1296, 1322, 1334, 1340, 1351, 1359, 1375, 1386, 1402, 1425, 1427, 1435, 1476, 1477, 1489, 1493, 1508, 1518, 1547, 1614, 1634, 1669, 1774, 3011, 3021, 3043, 3044, 3050, 3056, 3124, 3133, 3133, 3140, 3146, 3150, 3264, 3595, 3667
Zero-point energy: 183.0 kcal/mol
Entropy at 298.15 K (vibrations below 60 cm^-1 counted as 60): 663.0 J/(mol K)
Rotational constants (GHz): 0.312, 0.121, 0.097